## Computed conformers (isolated molecules, atoms numbered as in the SMILES, hydrogens last, ±0.004 eV)

### CN(C)[C@H](Cc1ccc(N)cc1)C(=O)O

conformer: shape, energy above the lowest (eV)
1: C1-N2-C4-C5 -85°; N2-C4-C5-C6 65°; C4-C5-C6-C7 -115°; C8-C9-N10-H27 -156°; N2-C4-C13-O14 162°; hydrogen bond O15-H···N2 1.88 Å, 0.000
2: C1-N2-C4-C5 -75°; N2-C4-C5-C6 148°; C4-C5-C6-C7 -84°; C8-C9-N10-H27 28°; N2-C4-C13-O14 150°; hydrogen bond O15-H···N2 1.95 Å, 0.041
3: C1-N2-C4-C5 62°; N2-C4-C5-C6 168°; C4-C5-C6-C7 93°; C8-C9-N10-H27 155°; N2-C4-C13-O14 79°, 0.048
4: C1-N2-C4-C5 -169°; N2-C4-C5-C6 168°; C4-C5-C6-C7 96°; C8-C9-N10-H27 -27°; N2-C4-C13-O14 81°, 0.049
5: C1-N2-C4-C5 -49°; N2-C4-C5-C6 -66°; C4-C5-C6-C7 -85°; C8-C9-N10-H27 -156°; N2-C4-C13-O14 -155°; hydrogen bond O15-H···N2 2.02 Å, 0.080

### CN(C)C[C@H](C(=O)O)C(F)(F)F

1: C1-N2-C4-C5 159°; N2-C4-C5-C6 -65°; C4-C5-C6-O7 -137°; C5-C6-O8-H22 -8°; C4-C5-C9-F10 -173°; hydrogen bond O8-H···N2 1.73 Å, 0.000
2: C1-N2-C4-C5 162°; N2-C4-C5-C6 -60°; C4-C5-C6-O7 -54°; C5-C6-O8-H22 -180°; C4-C5-C9-F10 -68°, 0.043
3: C1-N2-C4-C5 99°; N2-C4-C5-C6 56°; C4-C5-C6-O7 139°; C5-C6-O8-H22 4°; C4-C5-C9-F10 74°; hydrogen bond O8-H···N2 1.74 Å, 0.066
4: C1-N2-C4-C5 68°; N2-C4-C5-C6 -87°; C4-C5-C6-O7 -41°; C5-C6-O8-H22 178°; C4-C5-C9-F10 -67°, 0.093
5: C1-N2-C4-C5 -67°; N2-C4-C5-C6 -82°; C4-C5-C6-O7 -42°; C5-C6-O8-H22 179°; C4-C5-C9-F10 53°, 0.110

### CN(C)C[C@H](CC(=O)O)C(=O)O

1: C1-N2-C4-C5 78°; N2-C4-C5-C6 -173°; C4-C5-C6-C7 -68°; C5-C6-C7-O8 20°; C6-C7-O9-H24 -179°; hydrogen bond O12-H···N2 1.74 Å, 0.000
2: C1-N2-C4-C5 168°; N2-C4-C5-C6 -57°; C4-C5-C6-C7 174°; C5-C6-C7-O8 -8°; C6-C7-O9-H24 180°, 0.080
3: C1-N2-C4-C5 -70°; N2-C4-C5-C6 -47°; C4-C5-C6-C7 -63°; C5-C6-C7-O8 -5°; C6-C7-O9-H24 179°, 0.118
4: C1-N2-C4-C5 79°; N2-C4-C5-C6 -171°; C4-C5-C6-C7 74°; C5-C6-C7-O8 3°; C6-C7-O9-H24 -1°; hydrogen bond O12-H···N2 1.74 Å, 0.138
5: C1-N2-C4-C5 -67°; N2-C4-C5-C6 -55°; C4-C5-C6-C7 151°; C5-C6-C7-O8 -33°; C6-C7-O9-H24 177°, 0.140

### CN(C)C[C@H](F)C(=O)O

1: C1-N2-C4-C5 -157°; N2-C4-C5-F6 -173°; C4-C5-C7-O8 134°; C5-C7-O9-H19 11°; hydrogen bond O9-H···N2 1.78 Å, 0.000
2: C1-N2-C4-C5 163°; N2-C4-C5-F6 77°; C4-C5-C7-O8 -71°; C5-C7-O9-H19 -178°, 0.042
3: C1-N2-C4-C5 142°; N2-C4-C5-F6 65°; C4-C5-C7-O8 -61°; C5-C7-O9-H19 -3°, 0.053
4: C1-N2-C4-C5 73°; N2-C4-C5-F6 -78°; C4-C5-C7-O8 -58°; C5-C7-O9-H19 0°, 0.075
5: C1-N2-C4-C5 75°; N2-C4-C5-F6 -77°; C4-C5-C7-O8 -58°; C5-C7-O9-H19 179°, 0.088

### COC(=O)[C@H](CC(=O)O)C(=O)O

1: C1-O2-C3-O4 -4°; O2-C3-C5-C6 -30°; C3-C5-C6-C7 -61°; C5-C6-C7-O8 7°; C6-C7-O9-H19 180°; hydrogen bond O12-H···O4 1.72 Å, 0.000
2: C1-O2-C3-O4 0°; O2-C3-C5-C6 161°; C3-C5-C6-C7 172°; C5-C6-C7-O8 -1°; C6-C7-O9-H19 -180°, 0.069
3: C1-O2-C3-O4 -2°; O2-C3-C5-C6 -27°; C3-C5-C6-C7 -58°; C5-C6-C7-O8 172°; C6-C7-O9-H19 -177°; hydrogen bond O12-H···O4 1.73 Å, 0.094
4: C1-O2-C3-O4 6°; O2-C3-C5-C6 -165°; C3-C5-C6-C7 160°; C5-C6-C7-O8 10°; C6-C7-O9-H19 -179°; hydrogen bond O12-H···O8 1.82 Å, 0.119
5: C1-O2-C3-O4 6°; O2-C3-C5-C6 -160°; C3-C5-C6-C7 -68°; C5-C6-C7-O8 -30°; C6-C7-O9-H19 179°, 0.124

### COC(=O)[C@H](CC(C)=O)C(=O)O

1: C1-O2-C3-O4 -5°; O2-C3-C5-C6 -32°; C3-C5-C6-C7 -62°; C5-C6-C7-C8 -168°; C3-C5-C10-O11 158°; hydrogen bond O12-H···O4 1.72 Å, 0.000
2: C1-O2-C3-O4 2°; O2-C3-C5-C6 -165°; C3-C5-C6-C7 65°; C5-C6-C7-C8 -162°; C3-C5-C10-O11 16°, 0.071
3: C1-O2-C3-O4 1°; O2-C3-C5-C6 -10°; C3-C5-C6-C7 161°; C5-C6-C7-C8 144°; C3-C5-C10-O11 144°; hydrogen bond O12-H···O4 1.80 Å, 0.075
4: C1-O2-C3-O4 0°; O2-C3-C5-C6 -142°; C3-C5-C6-C7 63°; C5-C6-C7-C8 -175°; C3-C5-C10-O11 142°, 0.079
5: C1-O2-C3-O4 5°; O2-C3-C5-C6 -164°; C3-C5-C6-C7 -67°; C5-C6-C7-C8 155°; C3-C5-C10-O11 176°, 0.136